Conformers, calculated (gas phase, atoms numbered as in the SMILES, hydrogens last, ±0.004 eV)

O=C(CO)OCC(F)F:

conformer: shape | ΔE (eV)
- 1: O1-C2-C3-O4 -2°; C2-C3-O4-H12 3°; O1-C2-O5-C6 -2°; C2-O5-C6-C7 78°; O5-C6-C7-F8 177°; hydrogen bond O4-H···O1 2.10 Å | 0.000
- 2: O1-C2-C3-O4 0°; C2-C3-O4-H12 -1°; O1-C2-O5-C6 1°; C2-O5-C6-C7 175°; O5-C6-C7-F8 -68°; hydrogen bond O4-H···O1 2.10 Å | 0.015
- 3: O1-C2-C3-O4 -2°; C2-C3-O4-H12 3°; O1-C2-O5-C6 -4°; C2-O5-C6-C7 -108°; O5-C6-C7-F8 -177°; hydrogen bond O4-H···O1 2.10 Å | 0.035
- 4: O1-C2-C3-O4 -1°; C2-C3-O4-H12 1°; O1-C2-O5-C6 0°; C2-O5-C6-C7 179°; O5-C6-C7-F8 59°; hydrogen bond O4-H···O1 2.09 Å | 0.051
- 5: O1-C2-C3-O4 -3°; C2-C3-O4-H12 5°; O1-C2-O5-C6 -4°; C2-O5-C6-C7 -102°; O5-C6-C7-F8 57°; hydrogen bond O4-H···O1 2.10 Å | 0.051

O=C(CO)OCC1CC1:

- 1: O1-C2-C3-O4 -2°; C2-C3-O4-H12 2°; O1-C2-O5-C6 -2°; C2-O5-C6-C7 -95°; O5-C6-C7-C8 154°; hydrogen bond O4-H···O1 2.07 Å | 0.000
- 2: O1-C2-C3-O4 -1°; C2-C3-O4-H12 2°; O1-C2-O5-C6 0°; C2-O5-C6-C7 178°; O5-C6-C7-C8 152°; hydrogen bond O4-H···O1 2.07 Å | 0.013
- 3: O1-C2-C3-O4 160°; C2-C3-O4-H12 36°; O1-C2-O5-C6 -2°; C2-O5-C6-C7 -95°; O5-C6-C7-C8 153° | 0.110
- 4: O1-C2-C3-O4 165°; C2-C3-O4-H12 33°; O1-C2-O5-C6 1°; C2-O5-C6-C7 79°; O5-C6-C7-C8 146° | 0.114
- 5: O1-C2-C3-O4 -161°; C2-C3-O4-H12 -35°; O1-C2-O5-C6 1°; C2-O5-C6-C7 -180°; O5-C6-C7-C8 152° | 0.119